Calculated reaction energies (isolated molecules, 298.15 K, from a machine-learned potential, ±0.03 eV):

| reaction | reaction enthalpy (eV) | Gibbs energy of reaction (eV) | log10 K |
| --- | --- | --- | --- |
| CCc1ccccc1 + C -> CC + Cc1ccccc1 | 0.114 | 0.060 | -1.0 |
| CCc1ccccc1 + ClCl -> ClCCc1ccccc1 + Cl | -1.254 | -1.238 | 20.9 |
| CCc1ccccc1 + O[N+](=O)[O-] -> CCc1ccc([N+](=O)[O-])cc1 + O | -1.353 | -1.297 | 21.9 |
| CCc1ccccc1 + O[N+](=O)[O-] -> CCc1ccccc1[N+](=O)[O-] + O | -1.238 | -1.156 | 19.5 |